**Computed geometry (gas phase, Å, at the energy minimum)**

32
C11H20O
H 0.73 -3.20 -1.43
H -0.84 0.98 0.45
C -0.55 0.21 -0.27
H 2.36 -1.32 -1.26
H -3.42 -1.02 3.35
H -1.89 -0.41 2.71
H 1.37 -0.09 0.62
H -4.51 -0.67 1.08
H 3.58 2.20 -1.32
C 1.29 -1.12 -1.26
O -0.84 -2.15 -0.72
C 0.97 0.10 -0.39
C 0.56 -2.35 -0.76
H 1.53 2.43 0.98
C 1.62 1.39 -0.91
H 1.78 3.48 -0.41
C -3.44 -0.70 1.23
H -0.80 -1.36 1.17
H -0.98 0.49 -1.23
C 1.25 2.60 -0.06
H -3.28 0.66 2.88
C -2.68 -1.03 0.19
H 1.24 1.55 -1.92
H 0.98 -0.91 -2.29
H 3.54 1.04 0.01
H 0.19 2.82 -0.09
H 0.92 -2.62 0.24
C -2.97 -0.35 2.61
C 3.14 1.26 -0.98
H 3.46 0.48 -1.66
H -3.14 -1.26 -0.76
C -1.18 -1.11 0.17

Structure: C/C=C\[C@@H]1C[C@H](C(C)C)CCO1

48
C17H27NO2S
H -1.74 4.14 -1.48
H 3.87 0.59 -2.16
H 2.18 -3.05 3.74
H 2.96 1.69 -1.15
C -1.91 0.27 0.72
H -0.89 0.49 -1.17
N -0.40 -2.66 -1.16
C -0.75 0.78 -0.13
H 0.41 -0.28 1.34
C 2.97 -2.30 3.78
H -2.73 -1.38 -1.39
H 2.72 -1.57 4.56
H -5.39 0.16 0.86
C 0.59 0.23 0.40
H 1.29 1.05 0.60
C -4.46 -0.20 0.45
S -0.64 2.58 -0.19
C 1.81 -0.02 -1.83
H -2.77 -0.12 -2.62
H -1.71 0.54 1.76
H 2.00 -0.76 -2.61
H 1.10 0.71 -2.23
H -2.79 2.72 -1.18
H -1.47 2.64 -2.40
C 3.57 -0.12 -0.11
C 3.15 -1.63 2.46
H 4.60 -0.47 -0.17
C -1.80 3.06 -1.45
H -4.14 -1.21 -2.42
H -3.51 1.77 0.67
C -3.30 0.75 0.36
O -1.08 3.11 1.07
H 3.89 -2.79 4.10
H -4.22 -1.23 0.69
H -4.65 1.04 -1.34
C 0.35 -1.81 -0.92
H -1.87 -0.82 0.67
C -3.37 -0.65 -1.88
H 3.50 0.52 0.77
H 1.70 -2.72 1.44
C -4.01 0.30 -0.89
C 2.60 -1.30 0.02
H 3.91 -0.86 2.40
C 2.44 -1.93 1.37
O 0.66 2.92 -0.70
C 3.12 0.64 -1.38
C 1.28 -0.73 -0.58
H 2.92 -2.08 -0.68

Structure: C/C=C/[C@@H]1CCC[C@]1(C#N)C[C@@H](C[C@@H]1C[C@@H]1C)S(C)(=O)=O